# Acidities, computed (isolated molecules, 298.15 K, ±0.03 eV)

## C=Cc1ccc2cc(C(C)=O)oc2c1

| ion formed | atom | deprotonation enthalpy (eV) |
| --- | --- | --- |
| C=Cc1ccc2cc(C([CH2-])=O)oc2c1 | C | 15.430 |

## C=Cc1ccc2cc(C(N)=O)oc2c1

| ion formed | atom | deprotonation enthalpy (eV) |
| --- | --- | --- |
| C=Cc1ccc2cc(C([NH-])=O)oc2c1 | N | 15.256 |